Computed conformers (gas phase, atoms numbered as in the SMILES, hydrogens last, from a machine-learned potential, ±0.4 kJ/mol):

C[S@@](=O)[C@H](N)CCF:

conformer	shape	relative energy (kJ/mol)
1	C1-S2-C4-N5 -71°; S2-C4-N5-H13 -40°; S2-C4-C6-C7 -174°; C4-C6-C7-F8 63°	0.0
2	C1-S2-C4-N5 -71°; S2-C4-N5-H13 -44°; S2-C4-C6-C7 -66°; C4-C6-C7-F8 -58°	3.8
3	C1-S2-C4-N5 -156°; S2-C4-N5-H13 50°; S2-C4-C6-C7 -175°; C4-C6-C7-F8 177°	7.6
4	C1-S2-C4-N5 -60°; S2-C4-N5-H13 -61°; S2-C4-C6-C7 178°; C4-C6-C7-F8 57°	9.3
5	C1-S2-C4-N5 -62°; S2-C4-N5-H13 -174°; S2-C4-C6-C7 -70°; C4-C6-C7-F8 -60°	9.8

C[S@@](=O)[C@@H](N)COC(F)(F)F:

conformer	shape	relative energy (kJ/mol)
1	C1-S2-C4-N5 -65°; S2-C4-N5-H16 -43°; S2-C4-C6-O7 -79°; C4-C6-O7-C8 -176°; C6-O7-C8-F9 179°	0.0
2	C1-S2-C4-N5 72°; S2-C4-N5-H16 62°; S2-C4-C6-O7 -69°; C4-C6-O7-C8 -180°; C6-O7-C8-F9 60°	2.1
3	C1-S2-C4-N5 -171°; S2-C4-N5-H16 -68°; S2-C4-C6-O7 86°; C4-C6-O7-C8 -175°; C6-O7-C8-F9 62°	3.5
4	C1-S2-C4-N5 73°; S2-C4-N5-H16 -166°; S2-C4-C6-O7 178°; C4-C6-O7-C8 -179°; C6-O7-C8-F9 -60°	4.6
5	C1-S2-C4-N5 -63°; S2-C4-N5-H16 -51°; S2-C4-C6-O7 167°; C4-C6-O7-C8 -179°; C6-O7-C8-F9 -59°	5.6